Calculated enthalpies of homolysis (isolated molecules, 298.15 K, machine-learned potential, ±0.6 kcal/mol)

COc1ccc2nc(C(N)=O)[nH]c2c1

bond	radicals formed	enthalpy of homolysis (kcal/mol)
C-O	[CH3] + NC(=O)c1nc2ccc([O])cc2[nH]1	62.7
C-O	C[O] + NC(=O)c1nc2cc[c]cc2[nH]1	101.9
C-C	COc1ccc2n[c][nH]c2c1 + N[C]=O	110.8
C-N	COc1ccc2nc([C]=O)[nH]c2c1 + [NH2]	106.1
C-H	[CH2]Oc1ccc2nc(C(N)=O)[nH]c2c1 + [H]	97.6
C-H	COc1[c]cc2nc(C(N)=O)[nH]c2c1 + [H]	113.5
C-H	COc1c[c]c2nc(C(N)=O)[nH]c2c1 + [H]	114.6
N-H	COc1ccc2nc(C([NH])=O)[nH]c2c1 + [H]	116.0
N-H	COc1ccc2c(c1)[N]C(C(N)=O)=N2 + [H]	100.9
C-H	COc1[c]c2[nH]c(C(N)=O)nc2cc1 + [H]	114.1

COc1ccc2nc(C)[nH]c2c1

bond	radicals formed	enthalpy of homolysis (kcal/mol)
C-O	[CH3] + Cc1nc2ccc([O])cc2[nH]1	60.6
C-O	C[O] + Cc1nc2cc[c]cc2[nH]1	101.1
C-C	COc1ccc2n[c][nH]c2c1 + [CH3]	109.7
C-H	[CH2]Oc1ccc2nc(C)[nH]c2c1 + [H]	97.1
C-H	COc1[c]cc2nc(C)[nH]c2c1 + [H]	113.0
C-H	COc1c[c]c2nc(C)[nH]c2c1 + [H]	114.3
C-H	[CH2]c1nc2ccc(OC)cc2[nH]1 + [H]	89.6
N-H	COc1ccc2c(c1)[N]C(C)=N2 + [H]	92.6
C-H	COc1[c]c2[nH]c(C)nc2cc1 + [H]	113.5

COc1ccc2nc(C3CC3)[nH]c2c1

bond	radicals formed	enthalpy of homolysis (kcal/mol)
C-O	[CH3] + [O]c1ccc2nc(C3CC3)[nH]c2c1	60.0
C-O	C[O] + [c]1ccc2nc(C3CC3)[nH]c2c1	101.0
C-C	COc1ccc2n[c][nH]c2c1 + [CH]1CC1	119.5
C-H	[CH2]Oc1ccc2nc(C3CC3)[nH]c2c1 + [H]	97.1
C-H	COc1[c]cc2nc(C3CC3)[nH]c2c1 + [H]	112.9
C-H	COc1c[c]c2nc(C3CC3)[nH]c2c1 + [H]	114.3
C-H	COc1ccc2nc([C]3CC3)[nH]c2c1 + [H]	99.7
C-H	COc1ccc2nc(C3[CH]C3)[nH]c2c1 + [H]	109.7
N-H	COc1ccc2c(c1)[N]C(C1CC1)=N2 + [H]	90.9
C-H	COc1[c]c2[nH]c(C3CC3)nc2cc1 + [H]	113.4